Geometry (calculated, gas phase, Å, at the energy minimum):

20
C5H10N2O2S
O 0.26 -1.40 -3.09
H -1.69 1.82 -0.37
H 0.71 -0.44 2.37
H 0.35 2.80 1.96
C -0.63 0.78 1.21
N 0.49 -0.68 -0.99
H 0.07 1.95 -0.45
C 0.66 -1.20 0.37
C 0.63 -0.04 1.36
N 0.74 -1.62 -1.99
C -0.76 1.27 -0.23
H 1.50 0.60 1.18
H -1.61 -0.53 -1.08
C -0.72 0.11 -1.21
H -1.50 0.16 1.46
H -0.71 0.47 -2.23
H -0.14 -1.92 0.60
H 1.61 -1.72 0.41
S -0.73 2.14 2.41
O 1.47 -2.55 -1.70
SMILES: O=[N+]([O-])N1CCC(S)CC1

19
C6H10O3
H -0.85 -2.77 1.19
H 1.61 -0.56 0.31
H 0.71 -2.08 1.64
H -1.91 0.23 -0.87
C 0.67 -0.29 -0.16
C -0.45 -0.86 0.31
C -0.34 -1.84 1.44
H -0.56 -0.55 2.87
C 0.77 0.69 -1.28
H -0.20 0.95 -1.70
H -2.49 -0.41 0.67
H 1.36 0.28 -2.10
C 1.44 1.97 -0.86
O 1.92 2.21 0.22
O -0.99 -1.37 2.62
H 1.92 3.64 -1.55
H -2.23 -1.49 -0.69
O 1.47 2.86 -1.88
C -1.84 -0.61 -0.18
SMILES: C/C(=C\CC(=O)O)CO

23
C8H12O2S
C -0.52 0.57 -1.61
C -0.78 -0.87 -1.35
H -3.13 1.85 -3.59
S 2.63 0.06 2.45
H -0.02 -1.58 -1.62
C -1.64 1.47 -2.01
C -2.61 1.09 -3.03
C 0.99 0.16 1.79
C -0.49 0.05 -0.19
C 2.30 -1.31 3.58
H 1.53 -1.01 4.29
H 1.67 -0.34 -0.09
H -2.51 0.12 -3.50
H 1.98 -2.16 2.98
H -1.80 -1.22 -1.44
H 0.21 0.48 2.48
H -1.47 2.53 -1.85
H 0.44 0.83 -2.04
C 0.80 -0.06 0.50
O 3.50 -0.47 1.38
H -1.35 0.32 0.41
H 3.23 -1.52 4.10
O -2.95 1.04 -1.64
SMILES: C[S@@](=O)/C=C/[C@@H]1C[C@H]1[C@H]1CO1

22
C7H13NO
H -1.40 -0.82 -1.71
H 0.74 2.13 2.63
C -0.39 2.04 0.82
H -0.25 -3.30 0.76
H -0.63 0.18 2.81
H -0.05 3.01 0.46
H 1.06 1.95 -1.19
H -1.36 2.17 1.30
H 0.13 -0.52 1.56
C 0.52 0.06 -2.00
O -0.64 1.17 -0.28
C 0.39 1.10 -1.17
H 1.08 -2.57 -1.14
C 0.61 1.44 1.80
N 0.25 0.13 2.32
C 0.08 -2.16 -0.98
H -0.43 -1.58 -2.97
C -0.39 -1.13 -1.97
H 1.58 1.35 1.30
H -1.62 -2.17 0.25
H 1.34 0.10 -2.70
C -0.63 -2.57 0.07
SMILES: C=CC/C=C\OCCN

29
C13H14OS
H 2.67 0.27 0.44
H 2.75 1.37 -0.96
C -2.06 1.93 3.06
C 1.25 -0.31 -1.13
H 4.21 -1.19 -0.86
C -1.45 1.44 1.88
O 1.06 -1.17 1.66
C 0.20 -0.44 1.20
C -1.24 -0.28 -0.76
H -3.71 -0.29 -1.83
H 1.01 0.09 -2.11
C -2.91 -0.28 -2.55
S -0.67 -0.10 3.78
C 0.02 -0.29 -0.27
C 3.33 -0.79 -1.36
C -1.63 -0.28 -2.16
C -1.73 1.18 4.16
H 3.60 -0.51 -2.37
H -2.06 1.32 5.17
H -0.85 -0.27 -2.91
H -1.55 1.89 0.91
H -3.18 -0.28 -3.60
C -0.66 0.33 2.11
H 1.79 -2.24 -2.18
C 2.56 0.34 -0.64
H -2.07 -0.31 -0.05
H 1.99 -2.24 -0.41
C 2.04 -1.63 -1.32
H -2.71 2.79 3.10
SMILES: C=C/C=C(/C(=O)c1cccs1)C1CCC1

42
C16H23NO2
H 0.70 -2.71 1.75
C 1.19 0.03 -1.21
C 0.93 -2.29 -0.35
H 2.74 2.13 -1.54
C 2.40 -2.73 -0.31
H -0.94 -1.38 2.77
H -1.89 -3.36 -0.90
H 0.02 1.47 0.97
O 1.92 -0.30 -2.14
H -1.23 1.15 -0.23
H -3.24 -0.49 2.89
C 1.63 3.81 -0.75
C -2.95 -1.12 2.06
H -1.12 3.50 -0.99
H 1.29 4.12 -1.75
C 0.17 -2.92 0.82
C 1.99 2.33 -0.78
H 0.06 -0.51 0.37
C -2.19 -2.74 -0.07
H 0.51 -2.64 -1.30
H 2.44 -3.76 0.05
C -0.70 3.23 -0.02
H -4.87 -1.04 1.12
H -1.48 3.42 0.72
H 2.41 2.04 0.19
O 3.04 -2.72 -1.56
H -4.19 -2.49 -0.77
C -1.65 -1.62 1.99
C -0.34 1.75 -0.03
C -3.48 -2.24 0.00
H 2.82 -1.87 -1.97
N 0.76 -0.84 -0.27
H 0.18 -4.00 0.68
C 0.75 1.47 -1.06
H 0.37 1.75 -2.05
H 0.89 3.88 1.27
C 0.52 4.10 0.26
H 2.92 -2.10 0.43
H 0.25 5.15 0.24
C -3.86 -1.42 1.07
C -1.25 -2.43 0.93
H 2.51 4.41 -0.52
SMILES: O=C(N[C@@H](CO)Cc1ccccc1)C1CCCCC1